# Geometry (computed, gas phase, Å, at the energy minimum)

## c1coc(-c2cc([C@H]3CO3)on2)c1, C9H7NO3

20
c1coc(-c2cc([C@H]3CO3)on2)c1
C -3.791 1.158 -0.851
C -3.328 1.574 0.354
O -2.079 1.091 0.582
C -1.745 0.348 -0.510
C -0.435 -0.267 -0.486
C 0.534 -0.208 0.555
C 1.555 -0.947 0.064
C 2.882 -1.296 0.594
C 3.856 -0.244 0.906
O 3.110 -0.890 1.938
O 1.253 -1.423 -1.156
N -0.021 -0.985 -1.505
C -2.756 0.355 -1.419
H -4.748 1.392 -1.281
H -3.742 2.187 1.133
H 0.469 0.286 1.506
H 3.244 -2.283 0.336
H 3.580 0.786 0.721
H 4.911 -0.482 0.886
H -2.749 -0.152 -2.366

Rotational constants (GHz): 2.484, 0.402, 0.354

## C=Cc1cnc[nH]1, C5H6N2

13
C=Cc1cnc[nH]1
C 1.877 0.740 -1.086
C 0.549 0.604 -1.184
C -0.324 0.037 -0.182
C -1.686 -0.145 -0.180
N -2.108 -0.726 0.991
C -1.014 -0.897 1.694
N 0.089 -0.454 1.036
H 2.427 0.425 -0.209
H 2.450 1.177 -1.888
H 0.047 0.937 -2.083
H -2.379 0.115 -0.962
H -0.961 -1.329 2.678
H 1.033 -0.483 1.375

Rotational constants (GHz): 8.198, 2.045, 1.637